Reaction enthalpies from bond strengths (calculated, isolated molecules, 298.15 K, bond dissociation enthalpies in kcal/mol, machine-learned potential, ±0.5 kcal/mol):

Cc1ccnc(C(N)=O)c1 + Cl -> Cc1ccnc(C(N)=O)c1Cl + [H][H]
Broken: C-H in Cc1ccnc(C(N)=O)c1 115.5, Cl-H in Cl 103.0
Formed: C-Cl in Cc1ccnc(C(N)=O)c1Cl 93.3, H-H in [H][H] 104.1
ΔH = 218.5 - 197.4 = 21.1 kcal/mol

Cc1ccnc(CN)c1 + F -> Cc1ccnc(F)c1 + CN
Broken: C-C in Cc1ccnc(CN)c1 92.3, F-H in F 136.3
Formed: C-F in Cc1ccnc(F)c1 126.5, C-H in CN 92.7
ΔH = 228.6 - 219.2 = 9.4 kcal/mol

Cc1ccnc(CO)c1 + O -> CO + OCc1ccccn1
Broken: C-C in Cc1ccnc(CO)c1 103.8, O-H in O 118.6
Formed: C-O in CO 91.8, C-H in OCc1ccccn1 112.3
ΔH = 222.4 - 204.1 = 18.3 kcal/mol

Cc1ccnc(S(C)(=O)=O)c1 + ClCl -> CCl + CS(=O)(=O)c1cc(Cl)ccn1
Broken: C-C in Cc1ccnc(S(C)(=O)=O)c1 104.4, Cl-Cl in ClCl 57.8
Formed: C-Cl in CCl 83.6, C-Cl in CS(=O)(=O)c1cc(Cl)ccn1 95.6
ΔH = 162.2 - 179.2 = -17.0 kcal/mol

Clc1cc(Cc2ccccc2)ccn1 + BrBr -> Br + Clc1cc(Cc2ccccc2)c(Br)cn1
Broken: H-C in Clc1cc(Cc2ccccc2)ccn1 114.4, Br-Br in BrBr 46.0
Formed: H-Br in Br 87.2, C-Br in Clc1cc(Cc2ccccc2)c(Br)cn1 83.5
ΔH = 160.4 - 170.7 = -10.3 kcal/mol